## Conformers of CC[Si](C)(C)c1cnnc(N(C)C)c1Oc1nc[nH]n1, computed (gas phase, atoms numbered as in the SMILES, hydrogens last, ±0.1 kcal/mol)

conformer	shape	ΔE (kcal/mol)
1	C1-C2-Si3-C4 -180°; C2-Si3-C6-C7 -117°; N9-C10-N11-C12 -10°; C10-C14-O15-C16 -61°; C14-O15-C16-N17 -33°	0.00
2	C1-C2-Si3-C4 170°; C2-Si3-C6-C7 -128°; N9-C10-N11-C12 -10°; C10-C14-O15-C16 -59°; C14-O15-C16-N17 -35°	0.02
3	C1-C2-Si3-C4 -48°; C2-Si3-C6-C7 5°; N9-C10-N11-C12 -9°; C10-C14-O15-C16 -62°; C14-O15-C16-N17 -31°	0.36
4	C1-C2-Si3-C4 -63°; C2-Si3-C6-C7 113°; N9-C10-N11-C12 -10°; C10-C14-O15-C16 -61°; C14-O15-C16-N17 151°	0.56
5	C1-C2-Si3-C4 -60°; C2-Si3-C6-C7 -2°; N9-C10-N11-C12 124°; C10-C14-O15-C16 -63°; C14-O15-C16-N17 154°	0.67